**Proton affinities of COc1ccc(CC(O)=CCC(=O)O)cc1 (calculated, gas phase, 298.15 K, machine-learned potential, ±3 kJ/mol)**

ion formed: atom; proton affinity (kJ/mol)
COc1ccc(CC(O)=CCC(O)=[OH+])cc1: O; 887
C[OH+]c1ccc(CC(O)=CCC(=O)O)cc1: O; 799